## Computed conformers (gas phase, atoms numbered as in the SMILES, hydrogens last, ±0.1 kcal/mol)

### C[C@@H]1[C@H](CN)C[C@@](OC(F)(F)F)(C(F)F)[C@@H]1Cl

conformer  shape                                                                                          energy above the lowest (kcal/mol)
1          C2-C3-C4-N5 -178°; C3-C4-N5-H25 175°; C6-C7-O8-C9 177°; C7-O8-C9-F10 163°; C6-C7-C13-F14 39°   0.00
2          C2-C3-C4-N5 176°; C3-C4-N5-H25 -173°; C6-C7-O8-C9 28°; C7-O8-C9-F10 -77°; C6-C7-C13-F14 41°    0.25
3          C2-C3-C4-N5 76°; C3-C4-N5-H25 -173°; C6-C7-O8-C9 26°; C7-O8-C9-F10 -76°; C6-C7-C13-F14 40°     0.92
4          C2-C3-C4-N5 -178°; C3-C4-N5-H25 -68°; C6-C7-O8-C9 175°; C7-O8-C9-F10 157°; C6-C7-C13-F14 -60°  1.11
5          C2-C3-C4-N5 77°; C3-C4-N5-H25 -81°; C6-C7-O8-C9 178°; C7-O8-C9-F10 42°; C6-C7-C13-F14 38°      1.24

### C[C@@H]1[C@@H](CN)CC[C@@H](C(F)(F)F)CS[C@H]1S(C)(=O)=O

conformer  shape                                                                          energy above the lowest (kcal/mol)
1          C2-C3-C4-N5 -63°; C3-C4-N5-H27 -72°; C7-C8-C9-F10 62°; S14-C15-S16-C17 -46°    0.00
2          C2-C3-C4-N5 -59°; C3-C4-N5-H27 -83°; C7-C8-C9-F10 62°; S14-C15-S16-C17 -54°    2.58
3          C2-C3-C4-N5 81°; C3-C4-N5-H27 -85°; C7-C8-C9-F10 -177°; S14-C15-S16-C17 -43°   3.19
4          C2-C3-C4-N5 -176°; C3-C4-N5-H27 -71°; C7-C8-C9-F10 59°; S14-C15-S16-C17 -50°   5.06
5          C2-C3-C4-N5 57°; C3-C4-N5-H27 -177°; C7-C8-C9-F10 -177°; S14-C15-S16-C17 -47°  6.06

### C[C@@H]1[C@@H](CN)CC[C@H](C(F)(F)F)CS[C@@H]1S(C)(=O)=O

conformer  shape                                                                         energy above the lowest (kcal/mol)
1          C2-C3-C4-N5 -171°; C3-C4-N5-H27 66°; C7-C8-C9-F10 -71°; S14-C15-S16-C17 59°   0.00
2          C2-C3-C4-N5 66°; C3-C4-N5-H27 -77°; C7-C8-C9-F10 62°; S14-C15-S16-C17 -44°    0.30
3          C2-C3-C4-N5 48°; C3-C4-N5-H27 168°; C7-C8-C9-F10 -77°; S14-C15-S16-C17 56°    0.36
4          C2-C3-C4-N5 -168°; C3-C4-N5-H27 -168°; C7-C8-C9-F10 59°; S14-C15-S16-C17 69°  0.51
5          C2-C3-C4-N5 66°; C3-C4-N5-H27 55°; C7-C8-C9-F10 -179°; S14-C15-S16-C17 63°    1.25

### C[C@@H]1[C@@H](CO)[C@H](OC(=O)c2cnon2)[C@H]1S(=O)(=O)Nc1cnsc1

conformer  shape                                                                                                                       energy above the lowest (kcal/mol)
1          C2-C3-C4-O5 50°; C3-C4-O5-H32 160°; C3-C6-O7-C8 88°; C6-O7-C8-O9 -4°; O7-C8-C10-C11 -173°                                   0.00
2          C2-C3-C4-O5 -68°; C3-C4-O5-H32 178°; C3-C6-O7-C8 167°; C6-O7-C8-O9 -2°; O7-C8-C10-C11 -1°; hydrogen bond N19-H···O9 2.16 Å  0.27
3          C2-C3-C4-O5 62°; C3-C4-O5-H32 -72°; C3-C6-O7-C8 168°; C6-O7-C8-O9 1°; O7-C8-C10-C11 177°; hydrogen bond N19-H···O9 2.16 Å   0.61
4          C2-C3-C4-O5 -69°; C3-C4-O5-H32 74°; C3-C6-O7-C8 170°; C6-O7-C8-O9 0°; O7-C8-C10-C11 -178°; hydrogen bond N19-H···O9 2.16 Å  0.69
5          C2-C3-C4-O5 -176°; C3-C4-O5-H32 -66°; C3-C6-O7-C8 85°; C6-O7-C8-O9 -4°; O7-C8-C10-C11 -5°; hydrogen bond O5-H···O9 1.99 Å   2.64

### C[C@@H]1[C@@H](CO)C[C@@H](O)[C@@H]1NC(=O)COC(=O)c1ccnnc1

conformer  shape                                                                                                                                                          energy above the lowest (kcal/mol)
1          C2-C3-C4-O5 54°; C3-C4-O5-H30 31°; C6-C7-O8-H34 176°; C7-C9-N10-C11 84°; C9-N10-C11-O12 -4°; hydrogen bond O5-H···O8 1.99 Å; hydrogen bond N10-H···O16 2.05 Å  0.00
2          C2-C3-C4-O5 -59°; C3-C4-O5-H30 -178°; C6-C7-O8-H34 175°; C7-C9-N10-C11 57°; C9-N10-C11-O12 3°; hydrogen bond O8-H···O12 2.02 Å                                 0.24
3          C2-C3-C4-O5 177°; C3-C4-O5-H30 66°; C6-C7-O8-H34 -178°; C7-C9-N10-C11 56°; C9-N10-C11-O12 -3°; hydrogen bond O8-H···O12 2.03 Å                                 1.39
4          C2-C3-C4-O5 53°; C3-C4-O5-H30 32°; C6-C7-O8-H34 178°; C7-C9-N10-C11 81°; C9-N10-C11-O12 -8°; hydrogen bond O5-H···O8 1.98 Å                                    1.47
5          C2-C3-C4-O5 177°; C3-C4-O5-H30 -82°; C6-C7-O8-H34 175°; C7-C9-N10-C11 61°; C9-N10-C11-O12 4°; hydrogen bond O8-H···O12 2.11 Å                                  1.82

### C[C@@H]1[C@H](CO)C[C@@H](O)[C@@H]1NC(=O)COC(=O)c1ccnnc1

conformer  shape                                                                                                                                                            energy above the lowest (kcal/mol)
1          C2-C3-C4-O5 -52°; C3-C4-O5-H30 -76°; C6-C7-O8-H34 179°; C7-C9-N10-C11 60°; C9-N10-C11-O12 12°; hydrogen bond O8-H···O12 2.24 Å; hydrogen bond N10-H···O5 2.23 Å  0.00
2          C2-C3-C4-O5 -63°; C3-C4-O5-H30 180°; C6-C7-O8-H34 -179°; C7-C9-N10-C11 87°; C9-N10-C11-O12 4°; hydrogen bond N10-H···O5 1.96 Å                                   2.27
3          C2-C3-C4-O5 57°; C3-C4-O5-H30 175°; C6-C7-O8-H34 173°; C7-C9-N10-C11 55°; C9-N10-C11-O12 0°; hydrogen bond O8-H···O12 1.95 Å; hydrogen bond N10-H···O16 2.06 Å   2.39
4          C2-C3-C4-O5 63°; C3-C4-O5-H30 -62°; C6-C7-O8-H34 170°; C7-C9-N10-C11 62°; C9-N10-C11-O12 -6°; hydrogen bond O8-H···O12 1.96 Å                                    5.06
5          C2-C3-C4-O5 177°; C3-C4-O5-H30 -59°; C6-C7-O8-H34 172°; C7-C9-N10-C11 61°; C9-N10-C11-O12 -6°; hydrogen bond O8-H···O12 1.97 Å                                   5.26